Effects of one substituent, calculated (isolated molecules, 298.15 K, ±0.6 kcal/mol):

Addition of hydrogen cyanide to the carbonyl group with C#N

substituent	molecule	product	reaction enthalpy (kcal/mol)
difluoromethyl	N#CCC(O)C(=O)CC(F)F	N#CCC(O)C(O)(C#N)CC(F)F	-10.7
allyl	C=CCCC(=O)C(O)CC#N	C=CCCC(O)(C#N)C(O)CC#N	-9.9
4-methoxyphenyl	COc1ccc(CC(=O)C(O)CC#N)cc1	COc1ccc(CC(O)(C#N)C(O)CC#N)cc1	-11.6
H	CC(=O)C(O)CC#N	CC(O)(C#N)C(O)CC#N	-10.0
4-chlorophenyl	N#CCC(O)C(=O)Cc1ccc(Cl)cc1	N#CCC(O)C(O)(C#N)Cc1ccc(Cl)cc1	-10.6
methoxycarbonyl	COC(=O)CC(=O)C(O)CC#N	COC(=O)CC(O)(C#N)C(O)CC#N	-13.3
nitro	N#CCC(O)C(=O)C[N+](=O)[O-]	N#CCC(O)C(O)(C#N)C[N+](=O)[O-]	-13.6

Bond dissociation enthalpy

substituent	molecule	product	bond dissociation enthalpy (kcal/mol)
4-chlorophenyl	CS(=O)(=O)C(CO)Cc1ccc(Cl)cc1	CS(=O)(=O)[CH]Cc1ccc(Cl)cc1 + [CH2]O	88.6
dimethylphosphino	CP(C)CC(CO)S(C)(=O)=O	CP(C)C[CH]S(C)(=O)=O + [CH2]O	85.3
methoxymethyl	COCCC(CO)S(C)(=O)=O	COCC[CH]S(C)(=O)=O + [CH2]O	88.9
allyl	C=CCCC(CO)S(C)(=O)=O	C=CCC[CH]S(C)(=O)=O + [CH2]O	87.6
hydroxy	CS(=O)(=O)C(CO)CO	CS(=O)(=O)[CH]CO + [CH2]O	88.6
propargyl	C#CCCC(CO)S(C)(=O)=O	C#CCC[CH]S(C)(=O)=O + [CH2]O	88.3
bromo	CS(=O)(=O)C(CO)CBr	CS(=O)(=O)[CH]CBr + [CH2]O	86.1
H	CC(CO)S(C)(=O)=O	C[CH]S(C)(=O)=O + [CH2]O	88.6

Loss of hydrogen bromide

substituent	molecule	product	reaction enthalpy (kcal/mol)
trifluoromethoxy	FC(F)(F)OCCC(Br)C(F)(F)F	FC(F)(F)C=CCOC(F)(F)F + Br	16.7
4-cyanophenyl	N#Cc1ccc(CCC(Br)C(F)(F)F)cc1	N#Cc1ccc(CC=CC(F)(F)F)cc1 + Br	15.7
methoxycarbonyl	COC(=O)CCC(Br)C(F)(F)F	COC(=O)CC=CC(F)(F)F + Br	17.0
2-oxopropyl	CC(=O)CCCC(Br)C(F)(F)F	CC(=O)CCC=CC(F)(F)F + Br	15.1
H	CCC(Br)C(F)(F)F	CC=CC(F)(F)F + Br	14.2
dihydroxyboryl	OB(O)CCC(Br)C(F)(F)F	OB(O)CC=CC(F)(F)F + Br	14.0
carbamoyl	NC(=O)CCC(Br)C(F)(F)F	NC(=O)CC=CC(F)(F)F + Br	17.1
propargyl	C#CCCCC(Br)C(F)(F)F	C#CCCC=CC(F)(F)F + Br	15.4
4-chlorophenyl	FC(F)(F)C(Br)CCc1ccc(Cl)cc1	FC(F)(F)C=CCc1ccc(Cl)cc1 + Br	15.7